Computed conformers of O=C(CCl)O/N=C\CCl (gas phase, atoms numbered as in the SMILES, hydrogens last, ±0.4 kJ/mol)

conformer,shape,relative energy (kJ/mol)
1,O1-C2-C3-Cl4 -1°; O1-C2-O5-N6 -179°; C2-O5-N6-C7 -179°; N6-C7-C8-Cl9 175°,0.0
2,O1-C2-C3-Cl4 106°; O1-C2-O5-N6 173°; C2-O5-N6-C7 175°; N6-C7-C8-Cl9 179°,1.4
3,O1-C2-C3-Cl4 151°; O1-C2-O5-N6 1°; C2-O5-N6-C7 -173°; N6-C7-C8-Cl9 176°,1.8
4,O1-C2-C3-Cl4 -5°; O1-C2-O5-N6 -3°; C2-O5-N6-C7 180°; N6-C7-C8-Cl9 105°,6.6